**Conformers (computed, isolated molecules, atoms numbered as in the SMILES, hydrogens last, from a machine-learned potential, ±0.4 kJ/mol)**

CC(C)[C@H](Cl)CO:

conformer: shape, ΔE (kJ/mol)
1: C1-C2-C4-Cl5 -63°; C2-C4-C6-O7 -171°; C4-C6-O7-H18 -59°, 0.0
2: C1-C2-C4-Cl5 -168°; C2-C4-C6-O7 -173°; C4-C6-O7-H18 -58°, 2.4
3: C1-C2-C4-Cl5 63°; C2-C4-C6-O7 -57°; C4-C6-O7-H18 -173°, 5.6
4: C1-C2-C4-Cl5 61°; C2-C4-C6-O7 -57°; C4-C6-O7-H18 -77°, 5.9
5: C1-C2-C4-Cl5 -172°; C2-C4-C6-O7 66°; C4-C6-O7-H18 56°, 6.5

COc1ccc([C@H](Cl)CO)cc1:

1: C1-O2-C3-C4 1°; C5-C6-C7-Cl8 -127°; C6-C7-C9-O10 -177°; C7-C9-O10-H21 -58°, 0.0
2: C1-O2-C3-C4 -1°; C5-C6-C7-Cl8 56°; C6-C7-C9-O10 -61°; C7-C9-O10-H21 62°, 2.9
3: C1-O2-C3-C4 0°; C5-C6-C7-Cl8 96°; C6-C7-C9-O10 68°; C7-C9-O10-H21 55°, 5.9
4: C1-O2-C3-C4 -179°; C5-C6-C7-Cl8 99°; C6-C7-C9-O10 68°; C7-C9-O10-H21 55°, 6.6
5: C1-O2-C3-C4 -179°; C5-C6-C7-Cl8 -144°; C6-C7-C9-O10 57°; C7-C9-O10-H21 -61°, 9.5

CS(=O)(=O)[C@H](Cl)CO:

1: C1-S2-C5-Cl6 -65°; S2-C5-C7-O8 -76°; C5-C7-O8-H15 61°; hydrogen bond O8-H···O3 2.08 Å, 0.0
2: C1-S2-C5-Cl6 50°; S2-C5-C7-O8 -71°; C5-C7-O8-H15 59°; hydrogen bond O8-H···O4 2.00 Å, 0.7
3: C1-S2-C5-Cl6 58°; S2-C5-C7-O8 70°; C5-C7-O8-H15 66°, 3.2
4: C1-S2-C5-Cl6 -57°; S2-C5-C7-O8 -174°; C5-C7-O8-H15 -68°, 5.8
5: C1-S2-C5-Cl6 57°; S2-C5-C7-O8 -172°; C5-C7-O8-H15 -63°, 8.5

O=C(O)C[C@H](Cl)CO:

1: O1-C2-O3-H9 -1°; O1-C2-C4-C5 66°; C2-C4-C5-Cl6 72°; C4-C5-C7-O8 -48°; C5-C7-O8-H15 84°; hydrogen bond O8-H···O1 2.14 Å, 0.0
2: O1-C2-O3-H9 0°; O1-C2-C4-C5 -29°; C2-C4-C5-Cl6 -70°; C4-C5-C7-O8 57°; C5-C7-O8-H15 63°, 0.8
3: O1-C2-O3-H9 -1°; O1-C2-C4-C5 -27°; C2-C4-C5-Cl6 -70°; C4-C5-C7-O8 -178°; C5-C7-O8-H15 -59°, 2.1
4: O1-C2-O3-H9 0°; O1-C2-C4-C5 -30°; C2-C4-C5-Cl6 -73°; C4-C5-C7-O8 -62°; C5-C7-O8-H15 -77°, 4.5
5: O1-C2-O3-H9 2°; O1-C2-C4-C5 -98°; C2-C4-C5-Cl6 -175°; C4-C5-C7-O8 -70°; C5-C7-O8-H15 81°; hydrogen bond O8-H···O1 2.15 Å, 4.9